# Calculated bonds broken and formed (isolated molecules, 298.15 K, bond dissociation enthalpies in kcal/mol, ±0.5 kcal/mol)

CC1=CCCS1(=O)=O + chlorine, ClCl → chloromethane, CCl + O=S1(=O)CCC=C1Cl: ΔH -12.5 kcal/mol
  broken: C-C in CC1=CCCS1(=O)=O 110.4, Cl-Cl in chlorine, ClCl 57.8
  formed: C-Cl in chloromethane, CCl 83.6, C-Cl in O=S1(=O)CCC=C1Cl 97.1